# Reaction energies (calculated, gas phase, 298.15 K, machine-learned potential, ±0.8 kcal/mol)

reaction: ΔH (kcal/mol), Gibbs energy of reaction (kcal/mol)
O=CCNS(=O)(=O)c1cccc(C(=O)O)c1 + CN ⇌ CN=CCNS(=O)(=O)c1cccc(C(=O)O)c1 + O: -7.8, -5.7
O=CCNS(=O)(=O)c1cccc(C(=O)O)c1 + C#N ⇌ N#CC(O)CNS(=O)(=O)c1cccc(C(=O)O)c1: -14.0, -2.4
O=CCNS(=O)(=O)c1cccc(C(=O)O)c1 ⇌ O=CCNS(=O)(=O)c1ccccc1 + O=C=O: -5.5, -16.3
O=CCNS(=O)(=O)c1cccc(C(=O)O)c1 + ClCl ⇌ O=CCNS(=O)(=O)c1cc(C(=O)O)ccc1Cl + Cl: -26.6, -25.6
O=CCNS(=O)(=O)c1cccc(C(=O)O)c1 + C ⇌ CC=O + CNS(=O)(=O)c1cccc(C(=O)O)c1: 2.5, -0.1
O=CCNS(=O)(=O)c1cccc(C(=O)O)c1 + OO ⇌ O=C(O)CNS(=O)(=O)c1cccc(C(=O)O)c1 + O: -89.2, -87.4
O=CCNS(=O)(=O)c1cccc(C(=O)O)c1 + ClCl ⇌ O=CCNS(=O)(=O)c1cccc(C(=O)O)c1Cl + Cl: -19.8, -18.3
O=CCNS(=O)(=O)c1cccc(C(=O)O)c1 + O[N+](=O)[O-] ⇌ O=CCNS(=O)(=O)c1cccc(C(=O)O)c1[N+](=O)[O-] + O: -18.3, -16.0
O=CCNS(=O)(=O)c1cccc(F)c1 + O[N+](=O)[O-] ⇌ O=CCNS(=O)(=O)c1ccc([N+](=O)[O-])c(F)c1 + O: -21.9, -20.2
O=CCNS(=O)(=O)c1cccc(F)c1 + [H][H] ⇌ O=S(=O)(NCCO)c1cccc(F)c1: -19.7, -10.1
O=CCNS(=O)(=O)c1cccc(F)c1 + CN ⇌ CN=CCNS(=O)(=O)c1cccc(F)c1 + O: -7.6, -5.7
O=CCNS(=O)(=O)c1cccc(F)c1 + NO ⇌ O=S(=O)(NCC=NO)c1cccc(F)c1 + O: -13.2, -11.3
O=CCNS(=O)(=O)c1cccc(F)c1 + O[N+](=O)[O-] ⇌ O=CCNS(=O)(=O)c1cc(F)ccc1[N+](=O)[O-] + O: -23.5, -21.6
O=CCNS(=O)(=O)c1cccc(F)c1 + ClCl ⇌ O=CCNS(=O)(=O)c1cc(F)ccc1Cl + Cl: -26.4, -25.4
O=CCNS(=O)(=O)c1cccc(F)c1 + C#N ⇌ N#CC(O)CNS(=O)(=O)c1cccc(F)c1: -14.9, -3.1
O=CCNS(=O)(=O)c1cccc(F)c1 + O ⇌ O=S(=O)(NCC(O)O)c1cccc(F)c1: -10.5, 1.4
O=CCNS(=O)(=O)c1cccc(O)c1 + OO ⇌ O=C(O)CNS(=O)(=O)c1cccc(O)c1 + O: -88.9, -87.2
O=CCNS(=O)(=O)c1cccc(O)c1 + CN ⇌ CN=CCNS(=O)(=O)c1cccc(O)c1 + O: -6.7, -4.9
O=CCNS(=O)(=O)c1cccc(O)c1 + C ⇌ CC=O + CNS(=O)(=O)c1cccc(O)c1: 2.8, 0.1
O=CCNS(=O)(=O)c1cccc(O)c1 + C#N ⇌ N#CC(O)CNS(=O)(=O)c1cccc(O)c1: -14.7, -3.1
O=CCNS(=O)(=O)c1cccc(O)c1 + ClCl ⇌ O=CCNS(=O)(=O)c1cc(O)cc(Cl)c1 + Cl: -27.7, -27.2
O=CCNS(=O)(=O)c1cccc(O)c1 + CO ⇌ COC(O)CNS(=O)(=O)c1cccc(O)c1: -13.3, -0.4
O=CCNS(=O)(=O)c1cccc(O)c1 + O[N+](=O)[O-] ⇌ O=CCNS(=O)(=O)c1cc(O)cc([N+](=O)[O-])c1 + O: -28.7, -26.9
O=CCNS(=O)(=O)c1cccc(O)c1 + C ⇌ C=O + CCNS(=O)(=O)c1cccc(O)c1: 9.2, 7.6